Electron affinities of radicals (calculated, gas phase, 298.15 K, from a machine-learned potential, ±2 kJ/mol)

| radical | anion | electron affinity (kJ/mol) |
| --- | --- | --- |
| CC(C)[CH]S(=O)(=O)NCC=O | CC(C)[CH-]S(=O)(=O)NCC=O | 215 |
| CC(C)CS(=O)(=O)[N]CC=O | CC(C)CS(=O)(=O)[N-]CC=O | 325 |
| CC(C)CS(=O)(=O)N[CH]C=O | CC(C)CS(=O)(=O)N[CH-]C=O | 230 |
| CC(C)[CH]S(=O)(=O)NCCc1ccccc1 | CC(C)[CH-]S(=O)(=O)NCCc1ccccc1 | 198 |
| CC(C)CS(=O)(=O)[N]CCc1ccccc1 | CC(C)CS(=O)(=O)[N-]CCc1ccccc1 | 296 |
| CC(C)[CH]S(=O)(=O)NCCl | CC(C)[CH-]S(=O)(=O)NCCl | 213 |
| CC(C)[CH]S(=O)(=O)NCO | CC(C)[CH-]S(=O)(=O)NCO | 212 |
| CC(C)CS(=O)(=O)[N]CO | CC(C)CS(=O)(=O)[N-]CO | 324 |
| CC(C)CS(=O)(=O)NC[O] | CC(C)CS(=O)(=O)NC[O-] | 295 |